Computed positions (Å) and forces (meV/Å, ±9), distorted molecules. Atoms in the order of the SMILES, hydrogens last

# C#C[C@@H]1[C@@H]2C=C[C@H]12

Energy above the relaxed shape: 876 meV

Positions:
C1 2.155 0.142 -1.514
C2 1.484 -0.306 -0.679
C3 0.593 -0.763 0.430
C4 -0.860 -0.796 0.335
C5 -1.436 0.396 -0.439
C6 -0.879 1.240 0.474
C7 -0.316 0.093 1.266
H8 2.699 0.473 -2.350
H9 0.928 -1.690 0.815
H10 -1.607 -1.696 0.464
H11 -1.903 0.570 -1.340
H12 -0.637 2.298 0.430
H13 -0.292 -0.024 2.351

Forces:
C1 2614 1570 -3530
C2 -4038 -1771 4915
C3 2004 14 -2313
C4 -5894 -3719 -3308
C5 1702 511 2732
C6 39 108 -949
C7 1636 2131 3490
H8 331 192 -236
H9 557 -497 1037
H10 2164 1451 119
H11 -827 25 -1846
H12 -225 -147 274
H13 -64 132 -386

# C#CCOC(=O)OC

Energy above the relaxed shape: 1089 meV

Positions:
C1 0.005 3.354 -0.363
C2 0.090 2.348 0.507
C3 0.180 1.251 1.465
O4 -0.595 0.119 1.049
C5 0.009 -0.650 0.137
O6 1.127 -0.506 -0.280
O7 -0.843 -1.606 -0.216
C8 -0.312 -2.521 -1.181
H9 -0.051 4.055 -0.976
H10 1.218 0.955 1.600
H11 -0.248 1.544 2.419
H12 -1.123 -3.206 -1.403
H13 0.538 -3.054 -0.766
H14 -0.002 -1.988 -2.075

Forces:
C1 1027 -12551 10919
C2 -557 6884 -5954
C3 -40 -53 10
O4 -15 46 40
C5 53 -55 -73
O6 -40 2 29
O7 9 21 16
C8 -35 -3 -16
H9 -454 5683 -4973
H10 21 6 -12
H11 -6 18 2
H12 16 13 9
H13 23 -12 9
H14 0 1 -8